# Bond strengths (calculated, isolated molecules, 298.15 K, some bonds left out, ±0.5 kcal/mol)

## CCC1CCCC(Cl)N1

bond,radicals formed,bond dissociation enthalpy (kcal/mol)
C-C,[CH3] + [CH2]C1CCCC(Cl)N1,94.3
C-C,[CH2]C + ClC1CCC[CH]N1,84.2
C-Cl,CCC1CCC[CH]N1 + [Cl],83.7
C-H,[CH2]CC1CCCC(Cl)N1 + [H],105.0
C-H,C[CH]C1CCCC(Cl)N1 + [H],99.0
C-H,CC[C]1CCCC(Cl)N1 + [H],93.1
C-H,CCC1[CH]CCC(Cl)N1 + [H],100.4
C-H,CCC1C[CH]CC(Cl)N1 + [H],99.8
C-H,CCC1CCC[C](Cl)N1 + [H],95.7
N-H,CCC1CCCC(Cl)[N]1 + [H],99.6

## N#CCNS(=O)(=O)CC(=O)O

bond,radicals formed,bond dissociation enthalpy (kcal/mol)
C-C,[C]#N + [CH2]NS(=O)(=O)CC(=O)O,112.6
C-N,[CH2]C#N + [NH]S(=O)(=O)CC(=O)O,81.9
N-S,N#CC[NH] + O=C(O)C[S](=O)=O,78.1
C-S,N#CCN[S](=O)=O + [CH2]C(=O)O,70.3
C-C,[CH2]S(=O)(=O)NCC#N + O=[C]O,93.2
C-O,N#CCNS(=O)(=O)C[C]=O + [OH],110.7
C-H,N#C[CH]NS(=O)(=O)CC(=O)O + [H],88.6
N-H,N#CC[N]S(=O)(=O)CC(=O)O + [H],107.0
C-H,N#CCNS(=O)(=O)[CH]C(=O)O + [H],98.9
O-H,N#CCNS(=O)(=O)CC([O])=O + [H],112.9